## Bonds broken and formed, calculated (isolated molecules, 298.15 K, bond dissociation enthalpies in kJ/mol, machine-learned potential, ±2 kJ/mol)

CC(C)(CC#N)S(C)(=O)=O + [H][H] -> CC(C)(C)S(C)(=O)=O + C#N
Broken: C-C in CC(C)(CC#N)S(C)(=O)=O 499, H-H in [H][H] 435
Formed: C-H in CC(C)(C)S(C)(=O)=O 423, C-H in C#N 528
ΔH = 934 - 951 = -17 kJ/mol

CC#CCCCCC + S -> CC#CCCCS + CC
Broken: C-C in CC#CCCCCC 371, S-H in S 380
Formed: C-S in CC#CCCCS 316, C-H in CC 423
ΔH = 751 - 739 = 12 kJ/mol

CC(=O)OCN(C)C(=O)CBr + S -> CC(=O)OS + CN(C)C(=O)CBr
Broken: O-C in CC(=O)OCN(C)C(=O)CBr 352, S-H in S 380
Formed: O-S in CC(=O)OS 255, C-H in CN(C)C(=O)CBr 387
ΔH = 732 - 642 = 90 kJ/mol

CC(=O)NCC(=O)CNC(C)=O + OO -> CC(=O)NCO + CC(=O)NCC(=O)O
Broken: C-C in CC(=O)NCC(=O)CNC(C)=O 336, O-O in OO 210
Formed: C-O in CC(=O)NCO 389, C-O in CC(=O)NCC(=O)O 463
ΔH = 546 - 852 = -306 kJ/mol